## Electron affinities of radicals (calculated, gas phase, 298.15 K, ±2 kJ/mol)

radical: anion, electron affinity (kJ/mol)
- [NH]C(=O)C1CN1OC(F)(F)F: [NH-]C(=O)C1CN1OC(F)(F)F, 323